Bonds broken and formed (computed, gas phase, 298.15 K, bond dissociation enthalpies in kcal/mol, from a machine-learned potential, ±0.5 kcal/mol):

N#CCOC(=O)C(O)C(N)=O + methane, C -> acetamide, CC(N)=O + N#CCOC(=O)CO; broken C-C in N#CCOC(=O)C(O)C(N)=O 72.4, C-H in methane, C 104.7; formed C-C in acetamide, CC(N)=O 87.7, C-H in N#CCOC(=O)CO 84.1; ΔH 177.1 - 171.8 = 5.3 kcal/mol

O=CNc1cccnc1 + methane, C -> acetaldehyde, CC=O + 3-aminopyridine, Nc1cccnc1; broken C-N in O=CNc1cccnc1 84.5, C-H in methane, C 104.7; formed C-C in acetaldehyde, CC=O 84.4, N-H in 3-aminopyridine, Nc1cccnc1 91.2; ΔH 189.2 - 175.6 = 13.6 kcal/mol

C#Cc1ccc(C(C)=O)cc1 + bromine, BrBr -> CC(=O)Br + C#Cc1ccc(Br)cc1; broken C-C in C#Cc1ccc(C(C)=O)cc1 97.9, Br-Br in bromine, BrBr 46.0; formed C-Br in CC(=O)Br 69.3, C-Br in C#Cc1ccc(Br)cc1 82.1; ΔH 143.9 - 151.4 = -7.5 kcal/mol

COC1(Cl)CCC(C)NC1 + hydrogen chloride, Cl -> chloromethane, CCl + COC1(Cl)CCCNC1; broken C-C in COC1(Cl)CCC(C)NC1 85.1, Cl-H in hydrogen chloride, Cl 103.0; formed C-Cl in chloromethane, CCl 83.6, C-H in COC1(Cl)CCCNC1 93.4; ΔH 188.1 - 177.0 = 11.1 kcal/mol